Geometry, computed (gas phase, Å, at the energy minimum)

24
C9H11F3O
H -1.687 0.334 2.502
H 0.980 -0.204 -2.237
F -3.043 -1.268 -0.466
C -0.824 -0.783 0.156
H 0.579 -0.702 2.560
F -1.757 -0.515 -2.013
C 0.804 0.437 -1.366
H 1.721 2.988 -2.256
F -2.460 0.803 -0.463
C 2.089 1.213 -1.131
H 0.028 1.137 -1.677
H -1.600 -2.483 1.267
H 2.468 1.699 -3.184
C -1.138 -1.516 1.408
C -2.017 -0.445 -0.699
O 2.772 1.050 -0.146
C 0.404 -0.381 -0.180
H 1.218 -0.647 0.482
C -0.270 -1.364 2.620
H -2.416 -1.185 3.201
H -0.121 -2.240 3.233
C 2.465 2.192 -2.212
C -1.637 -0.739 2.603
H 3.442 2.616 -2.003

Structure: CC(=O)C/C=C(/C1CC1)C(F)(F)F

24
C9H11F3O
C -0.106 1.345 -0.083
F 1.721 2.840 -1.373
C 0.370 -1.793 -0.545
C 1.760 1.535 -1.655
H -3.136 0.141 2.512
H -0.319 -2.587 -0.790
H -2.141 1.395 0.533
C 0.484 -0.639 -1.507
C 0.652 0.753 -1.007
H 2.503 -1.312 -0.869
F 2.973 1.097 -1.286
H -2.010 -0.289 3.830
H -0.090 -0.723 -2.420
C -2.174 -0.307 2.758
C -1.284 0.716 0.583
H 1.764 -2.314 -2.199
C 1.608 -1.636 -1.375
H 0.462 -1.568 0.508
O -0.022 0.706 2.613
H 0.132 2.356 0.216
C -1.051 0.409 2.053
H -2.202 -1.342 2.414
H -1.594 -0.201 0.082
F 1.701 1.419 -2.991

Structure: CC(=O)C/C=C(\C1CC1)C(F)(F)F

27
C14H10N2O
H 0.721 0.492 2.970
C 0.568 -0.549 2.723
H -2.496 3.018 -1.755
C -1.970 1.624 -0.218
C -1.794 2.275 -1.406
H 0.724 2.827 -5.022
H 2.214 -1.284 3.880
C -0.723 -2.227 1.549
H -1.554 -2.465 0.901
C -0.482 -0.904 1.889
C 0.110 -3.217 2.059
H -2.820 1.830 0.417
C -1.035 0.652 0.221
C 1.396 -1.547 3.226
C 0.071 0.347 -0.529
C -0.665 1.983 -2.210
C 0.577 2.317 -4.080
H -0.072 -4.251 1.805
C 1.170 -2.879 2.895
N -0.493 2.633 -3.393
H 0.791 -0.389 -0.201
O -1.340 0.080 1.424
C 0.261 1.021 -1.760
H 1.813 -3.651 3.290
C 1.367 0.787 -2.607
H 2.123 0.063 -2.321
N 1.538 1.415 -3.747

Structure: c1ccc(Oc2ccc3ncncc3c2)cc1

29
C9H14F3NO2
H 0.419 0.256 -2.438
H -1.517 -1.340 -1.720
F -1.822 3.483 -1.849
C -2.538 2.771 -0.966
H -1.332 -0.263 1.130
C -1.017 -0.948 0.338
H 2.393 -1.691 3.524
O -1.873 1.726 -0.481
C 0.101 0.926 -1.635
H -1.263 -1.960 0.659
C 0.847 0.582 -0.351
C -1.769 -0.611 -0.946
H 0.587 1.301 0.430
H 3.419 -2.900 2.728
C 3.081 -1.867 2.700
H -2.846 -0.661 -0.788
H 3.953 -1.228 2.816
H 0.325 1.943 -1.955
N 1.182 -1.163 1.355
C -1.400 0.764 -1.470
H 0.741 -0.965 2.235
H 0.813 -1.540 -0.623
O 3.087 -1.777 0.310
H 1.923 0.637 -0.512
F -3.666 2.419 -1.600
H -1.917 0.959 -2.409
C 2.468 -1.600 1.346
C 0.485 -0.820 0.131
F -2.865 3.568 0.038

Structure: CC(=O)N[C@H]1CC[C@@H](OC(F)(F)F)CC1

12
C4H6OS
H 0.961 2.490 2.236
H -0.025 0.868 -1.601
C -0.708 -0.806 -0.455
C -0.299 -2.066 -0.332
H 1.256 0.007 -0.731
H -1.760 -0.560 -0.382
S 1.528 1.599 1.414
C 0.223 0.349 -0.673
C 0.054 1.367 0.439
O -0.977 1.949 0.650
H -1.003 -2.869 -0.170
H 0.750 -2.327 -0.394

Structure: C=CCC(=O)S

39
C15H17N5O2
H -0.119 -2.862 0.551
C 3.469 4.996 -0.494
C -1.177 -2.718 0.307
C -1.702 -3.539 -1.867
N 1.178 3.126 2.385
H 4.045 5.537 -1.232
H 1.162 5.668 1.692
H 4.370 3.094 -0.918
C -0.415 -0.366 -0.408
H -2.199 -4.355 -3.808
C -1.370 -1.522 -0.646
N 0.409 1.317 1.115
C -2.122 -4.523 -2.740
H -0.319 -0.491 1.746
H -1.947 0.993 2.035
O -0.282 1.637 3.256
H -0.602 0.420 -1.147
C 3.644 3.628 -0.323
H -1.722 -2.622 1.244
H 0.967 3.683 3.196
H 0.615 1.851 0.285
C 1.869 5.073 1.125
H 0.616 -0.706 -0.536
C -0.554 0.240 0.971
H -2.646 -6.934 -0.639
N 2.604 5.717 0.223
C -2.370 -5.949 -0.988
C 2.894 2.967 0.639
O -1.881 0.681 1.124
C -1.253 -2.121 -2.067
C 1.968 3.703 1.375
H -2.390 -1.159 -0.518
N -2.463 -5.742 -2.300
H -0.212 -2.101 -2.406
C 0.388 2.001 2.302
N -1.978 -5.078 -0.049
H -1.846 -1.573 -2.798
C -1.654 -3.879 -0.516
H 3.025 1.912 0.828

Structure: O=C(Nc1cccnc1)N[C@@H](O)C[C@H]1Cc2cncnc2C1